Bond lengths and angles (computed, isolated molecules, atoms numbered as in the SMILES, hydrogens last)

CO[C@@H]1C[C@@H]([C@H](O)c2ccnnc2)c2cncnc2[C@H]1[Si](C)(C)C:

bond: length (Å)
C1-O2: 1.412
O2-C3: 1.423
C3-C4: 1.523
C4-C5: 1.527
C5-C6: 1.542
C6-O7: 1.415
C6-C8: 1.503
C8:C9: 1.377
C9:C10: 1.394
C10:N11: 1.329
N11:N12: 1.335
N12:C13: 1.328
C5-C14: 1.516
C14:C15: 1.391
C15:N16: 1.335
N16:C17: 1.331
C17:N18: 1.329
N18:C19: 1.341
C19-C20: 1.493
C20-Si21: 1.917
Si21-C22: 1.861
Si21-C23: 1.870
Si21-C24: 1.869
C20-C3: 1.518
C13:C8: 1.398
C19:C14: 1.403
C1-H25: 1.094
C1-H26: 1.094
C1-H27: 1.086
C3-H28: 1.096
C4-H29: 1.090
C4-H30: 1.092
C5-H31: 1.095
C6-H32: 1.095
O7-H33: 0.962
C9-H34: 1.079
C10-H35: 1.081
C13-H36: 1.083
C15-H37: 1.084
C17-H38: 1.082
C20-H39: 1.094
C22-H40: 1.091
C22-H41: 1.091
C22-H42: 1.090
C23-H43: 1.091
C23-H44: 1.092
C23-H45: 1.091
C24-H46: 1.091
C24-H47: 1.092
C24-H48: 1.092

angle: value (degrees)
C1-O2-C3: 113.3
O2-C3-C4: 111.4
O2-C3-C20: 106.7
C4-C3-C20: 110.5
C3-C4-C5: 111.0
C4-C5-C6: 110.8
C4-C5-C14: 111.9
C6-C5-C14: 111.1
C5-C6-O7: 111.6
C5-C6-C8: 111.2
O7-C6-C8: 107.8
C6-C8-C9: 123.3
C6-C8-C13: 120.6
C9-C8-C13: 116.1

C=C(C)[C@@H]1C(=O)OC[C@@H]1c1ccc([N+](=O)[O-])cc1:

bond: length (Å)
C1=C2: 1.335
C2-C3: 1.500
C2-C4: 1.508
C4-C5: 1.522
C5=O6: 1.194
C5-O7: 1.359
O7-C8: 1.436
C8-C9: 1.527
C9-C10: 1.508
C10:C11: 1.397
C11:C12: 1.389
C12:C13: 1.385
C13-N14: 1.468
N14=O15: 1.222
N14-O16: 1.222
C13:C17: 1.386
C17:C18: 1.387
C9-C4: 1.549
C18:C10: 1.396
C1-H19: 1.082
C1-H20: 1.081
C3-H21: 1.090
C3-H22: 1.089
C3-H23: 1.088
C4-H24: 1.095
C8-H25: 1.086
C8-H26: 1.090
C9-H27: 1.089
C11-H28: 1.082
C12-H29: 1.078
C17-H30: 1.078
C18-H31: 1.081

angle: value (degrees)
C1-C2-C3: 122.0
C1-C2-C4: 118.8
C3-C2-C4: 119.2
C2-C4-C5: 116.0
C2-C4-C9: 117.7
C5-C4-C9: 102.4
C4-C5-O6: 128.6
C4-C5-O7: 109.2
O6-C5-O7: 122.2
C5-O7-C8: 110.1
O7-C8-C9: 105.9
C8-C9-C10: 114.1
C8-C9-C4: 100.0
C10-C9-C4: 113.5

C=C(C)[C@@H]1C(=O)OC[C@H]1c1ccc([N+](=O)[O-])cc1:

bond: length (Å)
C1=C2: 1.334
C2-C3: 1.500
C2-C4: 1.500
C4-C5: 1.526
C5=O6: 1.193
C5-O7: 1.359
O7-C8: 1.434
C8-C9: 1.529
C9-C10: 1.501
C10:C11: 1.398
C11:C12: 1.386
C12:C13: 1.387
C13-N14: 1.468
N14=O15: 1.222
N14-O16: 1.222
C13:C17: 1.384
C17:C18: 1.389
C9-C4: 1.535
C18:C10: 1.394
C1-H19: 1.081
C1-H20: 1.081
C3-H21: 1.087
C3-H22: 1.091
C3-H23: 1.092
C4-H24: 1.095
C8-H25: 1.091
C8-H26: 1.086
C9-H27: 1.092
C11-H28: 1.082
C12-H29: 1.078
C17-H30: 1.078
C18-H31: 1.082

angle: value (degrees)
C1-C2-C3: 122.4
C1-C2-C4: 120.1
C3-C2-C4: 117.4
C2-C4-C5: 114.2
C2-C4-C9: 116.6
C5-C4-C9: 101.7
C4-C5-O6: 128.2
C4-C5-O7: 109.3
O6-C5-O7: 122.5
C5-O7-C8: 110.2
O7-C8-C9: 105.3
C8-C9-C10: 115.1
C8-C9-C4: 100.8
C10-C9-C4: 115.4